Reaction energies, computed (isolated molecules, 298.15 K, ±2 kJ/mol):

reaction: type | reaction enthalpy (kJ/mol)
CC + CC(C)C → CC(C)(C)C + C: reverse of the exchange of groups with methane | -23
CC(C)(C)CCl + Cl → CC(C)(C)C + ClCl: reverse of the chlorination of a saturated carbon | 120
COC(=O)C(C)(C)C + O → CC(C)(C)C(=O)O + CO: reverse of the esterification with methanol | 20
CC(C)(CCl)C(=O)O + Cl → CC(C)(C)C(=O)O + ClCl: reverse of the chlorination of a saturated carbon | 116
CNC(=O)C(C)(C)C + O → CC(C)(C)C(=O)O + CN: reverse of the condensation of the acid with methylamine | 24
CC(=O)O + CC(C)C → CC(C)(C)C(=O)O + C: reverse of the exchange of groups with methane | -15
CC(C)(C)C(C)(C)CCl + Cl → CC(C)(C)C(C)(C)C + ClCl: reverse of the chlorination of a saturated carbon | 117
CC + CC(C)C(C)(C)C → CC(C)(C)C(C)(C)C + C: reverse of the exchange of groups with methane | -11
CC(C)(C)C + CC(C)C → CC(C)(C)C(C)(C)C + C: reverse of the exchange of groups with methane | 4